# Vibrations, calculated (isolated molecules, harmonic)

## CNC(N)=O, C2H6N2O

Vibrational wavenumbers, cm⁻¹: 107, 168, 272, 382, 434, 502, 584, 674, 785, 912, 1097, 1144, 1164, 1208, 1343, 1460, 1495, 1518, 1561, 1638, 1787, 3044, 3124, 3160, 3581, 3640, 3696
Zero-point energy: 242 kJ/mol
Entropy at 298.15 K (vibrations below 60 cm^-1 counted as 60): 315.9 J/(mol K)
Rotational constants (GHz): 10.555, 4.120, 3.036

## COC(=O)NC(=O)NC(F)(F)F, C4H5F3N2O3

Vibrational wavenumbers, cm⁻¹: 29, 63, 98, 106, 110, 144, 185, 198, 267, 368, 384, 412, 448, 560, 575, 610, 613, 620, 758, 770, 772, 794, 925, 996, 1022, 1130, 1190, 1196, 1228, 1230, 1266, 1291, 1335, 1471, 1499, 1509, 1530, 1580, 1790, 1824, 3075, 3162, 3192, 3516, 3636
Zero-point energy: 296 kJ/mol
Entropy at 298.15 K (vibrations below 60 cm^-1 counted as 60): 452.2 J/(mol K)
Rotational constants (GHz): 2.120, 0.461, 0.406